A distorted molecule, calculated positions (bohr) and forces (hartree/bohr, ±0.00018). Atoms in the order of the SMILES, hydrogens last

# COCN(C=O)CC(C)=O

Energy above the relaxed shape: 0.0427 hartree

21
positions, forces
C -3.547 1.539 -4.339 0.0009 -0.0007 0.0002
O -1.141 0.378 -4.232 -0.0009 0.0013 -0.0025
C -0.997 -1.506 -2.374 0.0021 0.0014 0.0050
N -1.102 -0.502 0.149 0.0146 0.0012 -0.0264
C -3.005 -1.089 1.772 0.0031 -0.0975 -0.3135
O -3.074 -0.518 3.704 -0.0155 0.1015 0.3506
C 1.043 0.864 1.106 -0.0022 -0.0033 -0.0022
C 3.095 -0.878 2.124 0.0007 0.0011 0.0001
C 5.180 0.403 3.567 0.0003 -0.0004 -0.0002
O 3.023 -3.133 1.773 0.0002 -0.0005 0.0005
H -5.019 0.138 -4.719 0.0000 0.0001 0.0001
H -3.490 2.895 -5.875 0.0000 0.0002 -0.0002
H -3.992 2.520 -2.579 0.0000 -0.0001 0.0000
H 0.799 -2.459 -2.668 -0.0002 -0.0002 -0.0010
H -2.543 -2.863 -2.572 -0.0003 -0.0001 0.0001
H -4.504 -2.209 0.871 -0.0038 -0.0057 -0.0119
H 0.423 2.124 2.610 0.0005 0.0011 0.0005
H 1.846 2.016 -0.406 0.0001 0.0005 0.0007
H 6.719 -0.912 3.895 0.0002 0.0000 0.0001
H 5.858 2.061 2.553 0.0001 0.0001 -0.0001
H 4.431 1.051 5.373 0.0000 0.0001 0.0004

Bond to hydrogen, length, relaxed length, force on H away from its neighbour:
C1–H11 2.067 2.067 -0.0001
C1–H12 2.050 2.050 0.0003
C1–H13 2.063 2.063 0.0000
C3–H14 2.054 2.054 0.0001
C3–H15 2.067 2.067 0.0003
C5–H16 2.077 2.077 0.0110
C7–H17 2.058 2.058 0.0009
C7–H18 2.064 2.064 -0.0002
C9–H19 2.051 2.051 0.0002
C9–H20 2.058 2.058 0.0002
C9–H21 2.060 2.060 0.0004